## Calculated proton affinities of O=C(O)c1coc(O)n1 (isolated molecules, 298.15 K, machine-learned potential, ±0.5 kcal/mol)

| ion formed | atom | proton affinity (kcal/mol) |
| --- | --- | --- |
| O=C(O)c1coc(O)[nH+]1 | N | 209.4 |
| OC(=[OH+])c1coc(O)n1 | O | 198.7 |
| O=C([OH2+])c1coc(O)n1 | O | 177.8 |
| O=C(O)c1coc([OH2+])n1 | O | 151.1 |